## Computed bond strengths of COC(=O)CCc1cccc(C#N)c1 (gas phase, 298.15 K, from a machine-learned potential, ±0.6 kcal/mol)

| bond | radicals formed | bond dissociation enthalpy (kcal/mol) |
| --- | --- | --- |
| C-O | [CH3] (methyl radical) + N#Cc1cccc(CCC([O])=O)c1 | 88.7 |
| C-O | C[O] (methoxy radical) + N#Cc1cccc(CC[C]=O)c1 | 101.2 |
| C-C | CO[C]=O + [CH2]Cc1cccc(C#N)c1 | 94.9 |
| C-C | [CH2]C(=O)OC + [CH2]c1cccc(C#N)c1 | 75.1 |
| C-C | [CH2]CC(=O)OC + N#Cc1c[c]ccc1 | 104.4 |
| C-C | COC(=O)CCc1c[c]ccc1 + [C]#N | 134.1 |
| C-H | [CH2]OC(=O)CCc1cccc(C#N)c1 + [H] (hydrogen atom) | 99.7 |
| C-H | COC(=O)[CH]Cc1cccc(C#N)c1 + [H] (hydrogen atom) | 94.7 |
| C-H | COC(=O)C[CH]c1cccc(C#N)c1 + [H] (hydrogen atom) | 89.7 |
| C-H | COC(=O)CCc1[c]ccc(C#N)c1 + [H] (hydrogen atom) | 112.9 |
| C-H | COC(=O)CCc1c[c]cc(C#N)c1 + [H] (hydrogen atom) | 113.2 |
| C-H | COC(=O)CCc1cc[c]c(C#N)c1 + [H] (hydrogen atom) | 114.7 |
| C-H | COC(=O)CCc1[c]c(C#N)ccc1 + [H] (hydrogen atom) | 114.1 |